Calculated enthalpies of isomers (gas phase, 298.15 K)

C13H15NO3 (±1.1 kJ/mol)

isomer: ΔH relative to the lowest isomer listed (kJ/mol)
C=C[C@H](C)OC/C=C/c1ccc([N+](=O)[O-])cc1: 0.0
C=C[C@H](C)OC/C=C\c1ccc([N+](=O)[O-])cc1: 7.7

C19H29NO2 (±4 kJ/mol)

C[C@]1(O[C@H]2C[C@H]3CCCC[C@@H]3c3ccoc32)CCCCCN1: 0.0
CC(=O)[C@@]1(C)CCC[C@@H](NO[C@H](C)c2ccccc2)CCC1: 111.6

C2H7FN2O2S (±1.5 kJ/mol)

NCS(=O)(=O)NCF: 0.0
NCNS(=O)(=O)CF: 35.6

C9H8ClF2NO (±3 kJ/mol)

O/N=C(\CC(F)F)c1ccc(Cl)cc1: 0.0
O/N=C(\Cc1ccc(Cl)cc1)C(F)F: 19.5
Cc1ccc(/C=N/O)c(Cl)c1C(F)F: 21.0